## Interaction energies, computed (gas phase, molecules kept rigid in the shapes that they have in contact, zero with the same shapes far apart, ±0.004 eV)

### N#CC[C@@H](N)O and c1cnc[nH]1, H···N

distance (Å): interaction energy (eV)
1.42: -0.267
1.62: -0.555
1.82: -0.618
2.02: -0.584
2.22: -0.513
2.52: -0.396
2.82: -0.296
3.32: -0.180
3.82: -0.111
4.82: -0.046
5.82: -0.020
7.82: -0.005

### CP(C)CO[SiH3] and CC(=O)O (acetic acid), O···H

1.38: -0.096
1.58: -0.370
1.78: -0.427
1.98: -0.398
2.18: -0.341
2.48: -0.253
2.78: -0.182
3.28: -0.104
3.78: -0.061
4.78: -0.024
5.78: -0.010
7.78: -0.003

### CC(=S)OCBr and CS (methanethiol), Br···S

3.73: -0.135
3.93: -0.177
4.13: -0.187
4.33: -0.180
4.53: -0.165
4.83: -0.137
5.13: -0.110
5.63: -0.072
6.13: -0.045
7.13: -0.016
8.13: -0.005
10.13: 0.000

### CC[C@@H](C)[SiH3] and CS (methanethiol), C···S

3.24: -0.056
3.44: -0.105
3.64: -0.116
3.84: -0.109
4.04: -0.096
4.34: -0.073
4.64: -0.054
5.14: -0.032
5.64: -0.019
6.64: -0.008
7.64: -0.004
9.64: -0.001

### CO[SiH3] and Fc1ccccc1 (fluorobenzene), O···H

1.87: -0.034
2.07: -0.097
2.27: -0.111
2.47: -0.104
2.67: -0.090
2.97: -0.067
3.27: -0.049
3.77: -0.029
4.27: -0.018
5.27: -0.008
6.27: -0.004
8.27: -0.001

### c1cc[nH+]cc1 (pyridinium) and c1cc[nH]c1 (pyrrole), H···C

1.74: -0.548
1.94: -0.755
2.14: -0.805
2.34: -0.774
2.54: -0.708
2.84: -0.590
3.14: -0.481
3.64: -0.340
4.14: -0.244
5.14: -0.134
6.14: -0.078
8.14: -0.034